**Bond strengths (calculated, isolated molecules, 298.15 K, some bonds left out, machine-learned potential, ±0.5 kcal/mol)**

**CN(C)CO[N+](=O)[O-]**

bond: radicals formed; bond dissociation enthalpy (kcal/mol)
N-O: CN(C)C[O] + O=[N+][O-]; 41.0
C-O: [CH2]N(C)C + [O][N+](=O)[O-]; 78.9
C-N: methyl radical ([CH3]) + C[N]CO[N+](=O)[O-]; 81.6
C-N: C[N]C + [CH2]O[N+](=O)[O-]; 84.1
C-H: [CH2]N(C)CO[N+](=O)[O-] + hydrogen atom ([H]); 94.5
C-H: CN(C)[CH]O[N+](=O)[O-] + hydrogen atom ([H]); 96.8

**CP(C)CO[N+](=O)[O-]**

N-O: CP(C)C[O] + O=[N+][O-]; 34.2
C-P: C[P]C + [CH2]O[N+](=O)[O-]; 72.3
C-P: methyl radical ([CH3]) + C[P]CO[N+](=O)[O-]; 76.2
C-O: [CH2]P(C)C + [O][N+](=O)[O-]; 76.7
C-H: CP(C)[CH]O[N+](=O)[O-] + hydrogen atom ([H]); 95.7
C-H: [CH2]P(C)CO[N+](=O)[O-] + hydrogen atom ([H]); 98.6

**CS(=O)(=O)CO[N+](=O)[O-]**

N-O: CS(=O)(=O)C[O] + O=[N+][O-]; 39.0
C-S: C[S](=O)=O + [CH2]O[N+](=O)[O-]; 65.5
C-S: methyl radical ([CH3]) + O=[N+]([O-])OC[S](=O)=O; 72.7
C-O: [CH2]S(C)(=O)=O + [O][N+](=O)[O-]; 79.1
C-H: [CH2]S(=O)(=O)CO[N+](=O)[O-] + hydrogen atom ([H]); 105.0

**N#CCCO[N+](=O)[O-]**

N-O: N#CCC[O] + O=[N+][O-]; 39.8
C-C: [CH2]C#N + [CH2]O[N+](=O)[O-]; 81.2
C-O: [CH2]CC#N + [O][N+](=O)[O-]; 81.5
C-H: N#C[CH]CO[N+](=O)[O-] + hydrogen atom ([H]); 94.5
C-C: [C]#N + [CH2]CO[N+](=O)[O-]; 118.9

**N#CCO[N+](=O)[O-]**

N-O: N#CC[O] + O=[N+][O-]; 39.5
C-O: [CH2]C#N + [O][N+](=O)[O-]; 68.0
C-H: N#C[CH]O[N+](=O)[O-] + hydrogen atom ([H]); 92.0
C-C: [C]#N + [CH2]O[N+](=O)[O-]; 112.7

**NCO[N+](=O)[O-]**

N-O: NC[O] + O=[N+][O-]; 42.5
C-O: [CH2]N + [O][N+](=O)[O-]; 82.7
C-N: amino radical ([NH2]) + [CH2]O[N+](=O)[O-]; 93.0
N-H: [NH]CO[N+](=O)[O-] + hydrogen atom ([H]); 105.8

**O=[N+]([O-])OCB(O)O**

N-O: O=[N+][O-] + [O]CB(O)O; 39.1
C-O: [O][N+](=O)[O-] + [CH2]B(O)O; 78.2
C-H: O=[N+]([O-])O[CH]B(O)O + hydrogen atom ([H]); 92.2
C-B: [CH2]O[N+](=O)[O-] + O[B]O; 103.6
O-H: [O]B(O)CO[N+](=O)[O-] + hydrogen atom ([H]); 118.5
B-O: O=[N+]([O-])OC[B]O + hydroxyl radical ([OH]); 151.5

**O=[N+]([O-])OCBr**

N-O: O=[N+][O-] + [O]CBr; 36.8
C-Br: [CH2]O[N+](=O)[O-] + bromine atom ([Br]); 67.6
C-O: [O][N+](=O)[O-] + [CH2]Br; 79.2